Tautomeric equilibria (computed, gas phase, 298.15 K, ±0.2 to 0.6 kcal/mol):

| tautomer A | tautomer B | ΔH (A to B) (kcal/mol) | ΔG (A to B) (kcal/mol) |
| --- | --- | --- | --- |
| Nc1nc(NO)oc1OC(F)(F)F | Nc1[nH]c(=NO)oc1OC(F)(F)F | 6.2 | 6.2 |
| N#CC(O)C(=O)OCCN | N#CC(O)=C(O)OCCN | 17.1 | 18.3 |
| N#CC(O)C(=O)OCCN | N#CC(=O)C(O)OCCN | 17.7 | 18.5 |
| N=CC1CO1 | NC=C1CO1 | 14.3 | 13.9 |
| CCc1c[nH]c(O)c1 | CCC1=CN=C(O)C1 | 2.5 | 3.3 |
| CCc1c[nH]c(O)c1 | CCC1=CNC(=O)C1 | -9.2 | -8.8 |